Computed enthalpies of isomers (isolated molecules, 298.15 K)

C7H8N2O (±0.8 kJ/mol):

isomer: relative enthalpy (kJ/mol)
- N#CC/C=C\C=C/C(N)=O: 18.5
- N#CC/C=C\C=C\C(N)=O: 9.7
- N#CC/C=C/C=C\C(N)=O: 8.6
- N#CC/C=C/C=C/C(N)=O: 0.0

C7H8N2O4S (±3 kJ/mol):

- COC(=O)[C@@H]1C[C@@H](O)Oc2nnsc21: 0.0
- COC(=O)c1ccc(S(C)(=O)=O)nn1: 71.7
- CC(=O)Oc1ccc(S(C)(=O)=O)nn1: 50.0
- O=C(O)[C@@H]1[C@@H](S)[C@H]1OCc1conn1: 183.9
- COC(=O)CS(=O)(=O)c1cnccn1: 9.8

C9H7FN4O3S (±1.2 kJ/mol):

- NS(=O)(=O)c1cc2cc(/C=N\O)cc(F)c2nn1: 13.5
- NS(=O)(=O)c1cc2cc(/C=N/O)cc(F)c2nn1: 0.0

C8H17OP (±1.9 kJ/mol):

- CC(=O)CCCCP(C)C: 0.0
- CP(C)C(=O)CC(C)(C)C: 3.9
- CP(C)[C@@H]1CCCOCC1: 56.2
- CO[C@@H]1CCC[C@H]1P(C)C: 49.7
- C=CCC[C@@H](CO)P(C)C: 85.2
- CC(C)[C@@H](O)/C=C/P(C)C: 57.5

C8H9NO2 (±0.9 kJ/mol):

- O/N=C\Cc1cccc(O)c1: 2.0
- O/N=C/Cc1cccc(O)c1: 0.0

C14H15NO (±1.1 kJ/mol):

- C=C[C@@H](CC#N)O/C=C\c1ccc(C)cc1: 0.0
- C=C[C@@H](CC#N)O/C=C/c1ccc(C)cc1: 1.1

C16H24N2O3S (±1.3 kJ/mol):

- CCO[C@@H]1C[C@@H]2CCCC[C@]2(S(=O)(=O)Nc2ccncc2)C1: 0.0
- CCO[C@@H]1C[C@H]2CCCC[C@@]2(S(=O)(=O)Nc2ccncc2)C1: 6.0
- CCO[C@@H]1C[C@@H]2CCCC[C@@]2(S(=O)(=O)Nc2ccncc2)C1: 13.8
- CCO[C@@H]1C[C@H]2CCCC[C@]2(S(=O)(=O)Nc2ccncc2)C1: 17.7

C9H14N2O2 (±1 kJ/mol):

- CC#CC/N=C(/CNC(C)=O)OC: 8.8
- CC#CC/N=C(\CNC(C)=O)OC: 0.0